Conformers of C=C[C@H](C[C@H](C=C)[S@](C)=O)[Si](C)(C)C (calculated, isolated molecules, atoms numbered as in the SMILES, hydrogens last, machine-learned potential, ±0.1 kcal/mol)

conformer,shape,relative energy (kcal/mol)
1,C1-C2-C3-C4 21°; C2-C3-C4-C5 64°; C3-C4-C5-C6 -173°; C4-C5-C6-C7 119°; C4-C5-S8-C9 178°,0.00
2,C1-C2-C3-C4 21°; C2-C3-C4-C5 148°; C3-C4-C5-C6 -82°; C4-C5-C6-C7 1°; C4-C5-S8-C9 59°,1.21
3,C1-C2-C3-C4 19°; C2-C3-C4-C5 68°; C3-C4-C5-C6 -166°; C4-C5-C6-C7 -41°; C4-C5-S8-C9 174°,1.32
4,C1-C2-C3-C4 15°; C2-C3-C4-C5 67°; C3-C4-C5-C6 -149°; C4-C5-C6-C7 141°; C4-C5-S8-C9 75°,1.53